Computed isomers (gas phase, 298.15 K)

C12H13ClO3 (±1.1 kJ/mol):

{"isomer": "O=C(C[C@@H]1CO1)C[C@@H](O)c1ccc(Cl)cc1", "delta_h_relative_to_the_lowest_isomer_listed_kj_per_mol": 0.0}
{"isomer": "O=C(C[C@@H]1CO1)C[C@H](O)c1ccc(Cl)cc1", "delta_h_relative_to_the_lowest_isomer_listed_kj_per_mol": 0.2}

C13H16O3 (±1.1 kJ/mol):

{"isomer": "CO[C@@H]1CCC[C@H]1C(=O)Oc1ccccc1", "delta_h_relative_to_the_lowest_isomer_listed_kj_per_mol": 0.0}
{"isomer": "CO[C@@H]1CCC[C@@H]1C(=O)Oc1ccccc1", "delta_h_relative_to_the_lowest_isomer_listed_kj_per_mol": 0.5}

C7H6F3N3O (±3 kJ/mol):

{"isomer": "O=C(Nc1ccncc1)NC(F)(F)F", "delta_h_relative_to_the_lowest_isomer_listed_kj_per_mol": 0.0}
{"isomer": "CC(=O)Nc1ccnc(C(F)(F)F)n1", "delta_h_relative_to_the_lowest_isomer_listed_kj_per_mol": 8.1}
{"isomer": "CC(=O)Nc1ncc(C(F)(F)F)cn1", "delta_h_relative_to_the_lowest_isomer_listed_kj_per_mol": 10.4}
{"isomer": "CC(=O)Nc1cnc(C(F)(F)F)cn1", "delta_h_relative_to_the_lowest_isomer_listed_kj_per_mol": 31.6}

C5H9NS (±0.7 kJ/mol):

{"isomer": "C=C(C)[C@@H]1N[C@H]1S", "delta_h_relative_to_the_lowest_isomer_listed_kj_per_mol": 0.0}
{"isomer": "C=C(C)[C@@H]1N[C@@H]1S", "delta_h_relative_to_the_lowest_isomer_listed_kj_per_mol": 4.9}